A relaxed molecule, calculated positions (Å). Atoms in the order of the SMILES, hydrogens last

C=CC[C@@H]1CCC=C[C@H]1OC

Bonds of each atom but hydrogen, with their lengths:
C1: C2 1.332, H12 1.081, H13 1.082
C2: C1 1.332, C3 1.496, H14 1.085
C3: C2 1.496, C4 1.529, H15 1.091, H16 1.095
C4: C3 1.529, C5 1.525, C9 1.521, H17 1.096
C5: C4 1.525, C6 1.522, H18 1.091, H19 1.095
C6: C5 1.522, C7 1.500, H20 1.092, H21 1.095
C7: C6 1.500, C8 1.334, H22 1.084
C8: C7 1.334, C9 1.504, H23 1.083
C9: C4 1.521, C8 1.504, O10 1.424, H24 1.101
O10: C9 1.424, C11 1.408
C11: O10 1.408, H25 1.093, H26 1.096, H27 1.087

Double bonds: C1=C2, C7=C8

atom x y z
C1 0.868 2.130 -3.053
C2 0.176 1.095 -2.579
C3 0.657 0.158 -1.517
C4 -0.221 0.183 -0.265
C5 -0.097 1.495 0.502
C6 -1.095 1.566 1.649
C7 -1.136 0.281 2.422
C8 -0.572 -0.848 1.989
C9 0.124 -0.973 0.662
O10 -0.258 -2.179 0.009
C11 0.439 -3.306 0.486
H12 0.467 2.772 -3.825
H13 1.861 2.354 -2.685
H14 -0.817 0.901 -2.971
H15 0.662 -0.861 -1.907
H16 1.685 0.414 -1.242
H17 -1.266 0.043 -0.563
H18 -0.232 2.337 -0.178
H19 0.920 1.570 0.901
H20 -0.848 2.390 2.321
H21 -2.097 1.782 1.263
H22 -1.659 0.281 3.371
H23 -0.632 -1.743 2.596
H24 1.215 -0.992 0.811
H25 0.264 -3.481 1.551
H26 1.517 -3.198 0.323
H27 0.078 -4.166 -0.073